## Proton affinities of CC(C)c1cccnc1N, calculated (isolated molecules, 298.15 K, ±0.5 kcal/mol)

ion formed: atom | proton affinity (kcal/mol)
CC(C)c1ccc[nH+]c1N: N | 230.8
CC(C)c1cccnc1[NH3+]: N | 212.5